Proton affinities, computed (isolated molecules, 298.15 K, from a machine-learned potential, ±0.5 kcal/mol)

**CC(=O)c1ccncc1CN**

ion formed             atom  proton affinity (kcal/mol)
CC(=O)c1ccncc1C[NH3+]  N     228.2
CC(=O)c1cc[nH+]cc1CN   N     225.1

**C=COC(=O)CB(O)O**

ion formed            atom  proton affinity (kcal/mol)
C=COC(=[OH+])CB(O)O   O     202.5
C=COC(=O)CB(O)[OH2+]  O     178.9

**CSSCN(C)C**

ion formed     atom  proton affinity (kcal/mol)
CSSC[NH+](C)C  N     227.7

**CC(C)(C)N1CCC(C2CC2)CC1**

ion formed                   atom  proton affinity (kcal/mol)
CC(C)(C)[NH+]1CCC(C2CC2)CC1  N     239.1

**NC(=O)c1cc(S)no1**

ion formed             atom  proton affinity (kcal/mol)
NC(=O)c1cc(S)[nH+]o1   N     200.7
NC(=[OH+])c1cc(S)no1   O     200.3
NC(=O)c1cc([SH2+])no1  S     172.9

**OCPCB(O)O**

ion formed      atom  proton affinity (kcal/mol)
OC[PH2+]CB(O)O  P     219.3
OB(O)CPC[OH2+]  O     203.2